**Bond strengths (computed, gas phase, 298.15 K, machine-learned potential, ±0.5 kcal/mol)**

N#Cc1ccc([N+](=O)[O-])nn1:

bond: radicals formed, bond dissociation enthalpy (kcal/mol)
- C-N: N#Cc1cc[c]nn1 + O=[N+][O-], 63.3
- C-H: N#Cc1[c]cc([N+](=O)[O-])nn1 + [H] (hydrogen atom), 114.2
- C-H: N#Cc1c[c]c([N+](=O)[O-])nn1 + [H] (hydrogen atom), 114.8
- C-C: [C]#N + O=[N+]([O-])c1cc[c]nn1, 124.8

CC(C)CCCCCCO:

- C-C: [CH2]CCCCC(C)C + [CH2]O, 85.5
- C-C: C[CH]C (isopropyl radical) + [CH2]CCCCCO, 86.5
- C-C: [CH3] (methyl radical) + C[CH]CCCCCCO, 87.6
- C-C: [CH2]C(C)C + [CH2]CCCCO, 88.0
- C-C: [CH2]CC(C)C + [CH2]CCCO, 88.1
- C-C: [CH2]CCC(C)C + [CH2]CCO, 88.2
- C-C: [CH2]CCCC(C)C + [CH2]CO, 88.4
- C-O: [CH2]CCCCCC(C)C + [OH] (hydroxyl radical), 93.3
- C-H: CC(C)CCCCC[CH]O + [H] (hydrogen atom), 94.9
- C-H: C[C](C)CCCCCCO + [H] (hydrogen atom), 96.0
- C-H: CC(C)C[CH]CCCCO + [H] (hydrogen atom), 98.1
- C-H: CC(C)CC[CH]CCCO + [H] (hydrogen atom), 98.2
- C-H: CC(C)CCC[CH]CCO + [H] (hydrogen atom), 98.3
- C-H: CC(C)[CH]CCCCCO + [H] (hydrogen atom), 98.5
- C-H: CC(C)CCCC[CH]CO + [H] (hydrogen atom), 98.9
- C-H: [CH2]C(C)CCCCCCO + [H] (hydrogen atom), 101.0
- O-H: CC(C)CCCCCC[O] + [H] (hydrogen atom), 104.3

C=CCC(=NO)C1CCC1:

- N-O: C=CCC(=[N])C1CCC1 + [OH] (hydroxyl radical), 61.7
- C-C: [CH2]C=C (allyl radical) + ON=[C]C1CCC1, 81.2
- O-H: C=CCC(=N[O])C1CCC1 + [H] (hydrogen atom), 84.6
- C-H: C=C[CH]C(=NO)C1CCC1 + [H] (hydrogen atom), 84.8
- C-H: C=CCC(=NO)[C]1CCC1 + [H] (hydrogen atom), 86.0
- C-C: [CH]=C (vinyl radical) + [CH2]C(=NO)C1CCC1, 87.8
- C-C: C=CC[C]=NO + [CH]1CCC1, 98.2
- C-H: C=CCC(=NO)C1C[CH]C1 + [H] (hydrogen atom), 100.2
- C-H: C=CCC(=NO)C1[CH]CC1 + [H] (hydrogen atom), 100.5
- C-H: C=[C]CC(=NO)C1CCC1 + [H] (hydrogen atom), 109.1
- C-H: [CH]=CCC(=NO)C1CCC1 + [H] (hydrogen atom), 111.2

C=C(C)C(=C=O)CSC:

- C-S: [CH2]C(=C=O)C(=C)C + C[S], 64.0
- C-S: C=C(C)C(=C=O)C[S] + [CH3] (methyl radical), 74.6
- C-C: C=C(C)[C]=C=O + [CH2]SC, 78.1
- C-H: C=C(C)C(=C=O)[CH]SC + [H] (hydrogen atom), 89.4
- C-H: [CH2]C(=C)C(=C=O)CSC + [H] (hydrogen atom), 90.4
- C-H: [CH2]SCC(=C=O)C(=C)C + [H] (hydrogen atom), 94.1
- C-C: C=[C]C(=C=O)CSC + [CH3] (methyl radical), 97.3
- C-C: C=[C]C + CSC[C]=C=O, 103.0
- C-H: [CH]=C(C)C(=C=O)CSC + [H] (hydrogen atom), 112.5

CS(=O)(=O)c1cccc2ccc(C(=O)O)cc12:

- C-S: [CH3] (methyl radical) + O=C(O)c1ccc2cccc([S](=O)=O)c2c1, 72.4
- C-S: C[S](=O)=O + O=C(O)c1ccc2ccc[c]c2c1, 81.5
- C-H: [CH2]S(=O)(=O)c1cccc2ccc(C(=O)O)cc12 + [H] (hydrogen atom), 104.5
- C-C: CS(=O)(=O)c1cccc2cc[c]cc12 + O=[C]O, 106.6
- C-O: CS(=O)(=O)c1cccc2ccc([C]=O)cc12 + [OH] (hydroxyl radical), 109.7
- O-H: CS(=O)(=O)c1cccc2ccc(C([O])=O)cc12 + [H] (hydrogen atom), 110.1
- C-H: CS(=O)(=O)c1cc[c]c2ccc(C(=O)O)cc12 + [H] (hydrogen atom), 113.4
- C-H: CS(=O)(=O)c1c[c]cc2ccc(C(=O)O)cc12 + [H] (hydrogen atom), 113.4
- C-H: CS(=O)(=O)c1cccc2[c]cc(C(=O)O)cc12 + [H] (hydrogen atom), 113.5
- C-H: CS(=O)(=O)c1cccc2ccc(C(=O)O)[c]c12 + [H] (hydrogen atom), 113.6
- C-H: CS(=O)(=O)c1cccc2c[c]c(C(=O)O)cc12 + [H] (hydrogen atom), 114.8
- C-H: CS(=O)(=O)c1[c]ccc2ccc(C(=O)O)cc12 + [H] (hydrogen atom), 114.9

CCOC1(NC)CCNC1:

- C-N: CCOC1([NH])CCNC1 + [CH3] (methyl radical), 82.0
- C-O: [CH2]C (ethyl radical) + CNC1([O])CCNC1, 82.1
- C-O: CC[O] + CN[C]1CCNC1, 84.7
- C-N: CCO[C]1CCNC1 + C[NH], 85.1
- C-C: [CH3] (methyl radical) + [CH2]OC1(NC)CCNC1, 86.5
- C-H: CCOC1(NC)[CH]NCC1 + [H] (hydrogen atom), 90.4
- C-H: CCOC1(NC)C[CH]NC1 + [H] (hydrogen atom), 92.4
- N-H: CCOC1(NC)CC[N]C1 + [H] (hydrogen atom), 92.8
- C-H: [CH2]NC1(OCC)CCNC1 + [H] (hydrogen atom), 93.1
- C-H: C[CH]OC1(NC)CCNC1 + [H] (hydrogen atom), 94.4
- N-H: CCOC1([N]C)CCNC1 + [H] (hydrogen atom), 97.1
- C-H: CCOC1(NC)[CH]CNC1 + [H] (hydrogen atom), 98.8
- C-H: [CH2]COC1(NC)CCNC1 + [H] (hydrogen atom), 102.5

SCC=Cc1ccco1:

- C-S: [SH] (sulfanyl radical) + [CH2]C=Cc1ccco1, 54.5
- C-H: S[CH]C=Cc1ccco1 + [H] (hydrogen atom), 77.9
- S-H: [S]CC=Cc1ccco1 + [H] (hydrogen atom), 87.7
- C-C: [CH2]S + [CH]=Cc1ccco1, 97.1
- C-H: SCC=[C]c1ccco1 + [H] (hydrogen atom), 106.0
- C-H: SC[C]=Cc1ccco1 + [H] (hydrogen atom), 110.5
- C-H: SCC=Cc1cc[c]o1 + [H] (hydrogen atom), 119.9
- C-H: SCC=Cc1c[c]co1 + [H] (hydrogen atom), 120.0
- C-H: SCC=Cc1[c]cco1 + [H] (hydrogen atom), 120.0
- C-C: [CH]=CCS + [c]1ccco1, 127.2

CCc1cnc(C(F)(F)F)nc1:

- C-C: [CH3] (methyl radical) + [CH2]c1cnc(C(F)(F)F)nc1, 78.5
- C-H: C[CH]c1cnc(C(F)(F)F)nc1 + [H] (hydrogen atom), 87.9
- C-H: [CH2]Cc1cnc(C(F)(F)F)nc1 + [H] (hydrogen atom), 102.0
- C-C: CCc1cn[c]nc1 + F[C](F)F, 103.9
- C-C: [CH2]C (ethyl radical) + FC(F)(F)c1nc[c]cn1, 105.5
- C-H: CCc1[c]nc(C(F)(F)F)nc1 + [H] (hydrogen atom), 107.0
- C-F: CCc1cnc([C](F)F)nc1 + [F] (fluorine atom), 118.1